# Geometry, calculated (gas phase, Å, at the energy minimum)

## C=Cc1c[nH]c2cc(N(C)C)ccc12, C12H14N2

Rotational constants (GHz): 1.629, 0.404, 0.326

28
C=Cc1c[nH]c2cc(N(C)C)ccc12
H 0.4604 -3.0239 -2.6618
N 0.0416 -1.6908 2.0793
H -1.3334 3.1445 1.7319
C 0.3076 -3.9513 -0.7577
C 0.0633 1.4374 0.0828
H -0.0822 1.0926 2.2187
H 0.3765 3.1156 2.2009
N 0.0601 2.8326 0.1530
C 0.0740 -0.7301 1.0968
C 0.1516 0.7873 -1.1747
H 0.1101 -3.8268 2.0964
H 0.4948 -4.8654 -2.6411
H -0.4092 4.6174 -0.7859
H -0.2612 4.5019 1.3334
C -0.3172 3.4202 1.4193
C 0.0077 0.6550 1.2368
C 0.2060 -2.8100 0.1319
H 0.1803 1.3753 -2.0778
C 0.4261 -3.9386 -2.0914
C 0.1195 -2.9328 1.4965
C 0.2095 -0.5878 -1.2902
H 0.2856 -4.9148 -0.2590
C 0.1765 -1.3905 -0.1423
C -0.4131 3.5547 -1.0125
H -0.0331 -1.5146 3.0623
H -1.4278 3.2628 -1.3085
H 0.2755 -1.0208 -2.2764
H 0.2502 3.4009 -1.8604

## COCCCCB(O)O, C5H13BO3

Rotational constants (GHz): 2.078, 1.139, 0.818

22
COCCCCB(O)O
C 1.4897 1.0052 -0.8784
O 0.0298 2.0700 -2.6286
H -0.3757 -1.1874 -0.6670
H 1.9227 -1.5938 0.1232
B 0.0812 1.5144 -1.3798
H 1.4418 -1.2712 1.7819
O -1.0527 -0.5810 1.1841
C 1.6101 0.4902 0.5600
H 1.8643 0.2520 -1.5800
C 1.2603 -0.9855 0.7445
H -0.8605 2.3590 -2.8392
H 0.9934 1.0917 1.2319
O -1.0742 1.4736 -0.6609
H -2.7084 -0.8935 -0.0257
H -1.0062 0.9720 0.1651
C -2.3946 -1.0001 1.0159
H -3.0131 -0.3674 1.6451
H 2.6367 0.6199 0.9051
H 2.1651 1.8553 -1.0126
C -0.1626 -1.3598 0.3951
H -2.5110 -2.0424 1.3208
H -0.3362 -2.4212 0.5995

## O=C(OCCO)c1cccc(C2CC2)c1, C12H14O3

Rotational constants (GHz): 1.393, 0.271, 0.236

29
O=C(OCCO)c1cccc(C2CC2)c1
C -1.0926 3.3434 -2.2325
H -0.4159 -1.1011 2.1617
C -0.0978 1.0358 -0.4568
C -0.9194 3.3963 -0.7347
H -1.7712 4.0519 -2.6812
C 0.0262 -0.1267 0.2979
C 1.4653 -3.4899 -0.0756
H 0.3455 1.0468 -1.4434
H 1.0218 -3.7500 -1.0347
C 0.7638 -1.2628 -0.3133
C -0.7718 2.1469 0.0477
C -0.5213 -0.1996 1.5784
H 1.7346 -4.3009 1.8827
C -1.3156 2.0616 1.3306
C 0.1862 3.8576 -1.6520
H -1.4653 4.1769 -0.2237
C 1.2999 -4.6018 0.9253
H 1.8320 -5.4821 0.5705
O 1.3037 -1.2265 -1.3908
H 2.5139 -3.2352 -0.2253
O 0.7713 -2.3560 0.4719
O -0.0533 -4.9805 1.0785
H 1.0603 3.2264 -1.7145
C -1.1920 0.9026 2.0892
H -0.5452 -4.1916 1.3168
H -1.6194 0.8617 3.0809
H -1.8411 2.9151 1.7386
H -1.0838 2.3644 -2.6883
H 0.3813 4.9174 -1.7038